# Isomers (calculated, gas phase, 298.15 K)

## C6H7N (±0.7 kJ/mol)

| isomer | enthalpy above the lowest of these (kJ/mol) |
| --- | --- |
| CC#C/C=C\C=N | 0 |
| CC#C/C=C/C=N | 3 |

## C13H19NO (±1 kJ/mol)

| isomer | enthalpy above the lowest of these (kJ/mol) |
| --- | --- |
| C=C[C@@H](C[C@@H](C=C)N(C)C)c1ccco1 | 0 |
| C=C[C@H](C[C@@H](C=C)N(C)C)c1ccco1 | 1 |

## C6H9F3N4O (±3 kJ/mol)

| isomer | enthalpy above the lowest of these (kJ/mol) |
| --- | --- |
| C[C@H](CN)Oc1ncn(C(F)(F)F)n1 | 0 |
| CC(C)(COC(F)(F)F)n1cnnn1 | 48 |

## C4H4F2N2O4 (±0.9 kJ/mol)

| isomer | enthalpy above the lowest of these (kJ/mol) |
| --- | --- |
| O=C(C[N+](=O)[O-])O/N=C/C(F)F | 0 |
| O=C(C[N+](=O)[O-])O/N=C\C(F)F | 10 |

## C14H22OSi (±1.1 kJ/mol)

| isomer | enthalpy above the lowest of these (kJ/mol) |
| --- | --- |
| C[Si](C)(C)[C@H]1CC[C@@H](Oc2ccccc2)C1 | 0 |
| C[Si](C)(C)[C@H]1CC[C@H](Oc2ccccc2)C1 | 4 |

## C14H15NO2 (±1.1 kJ/mol)

| isomer | enthalpy above the lowest of these (kJ/mol) |
| --- | --- |
| O=C1NC(=O)[C@H](C2CCC2)[C@H]1c1ccccc1 | 0 |
| O=C1NC(=O)[C@H](C2CCC2)[C@@H]1c1ccccc1 | 3 |

## C12H16N4O2S2 (±1.3 kJ/mol)

| isomer | enthalpy above the lowest of these (kJ/mol) |
| --- | --- |
| NN[C@H]1C[C@H](C#Cc2cnccc2S(N)(=O)=O)CCS1 | 0 |
| NN[C@H]1C[C@@H](C#Cc2cnccc2S(N)(=O)=O)CCS1 | 8 |

## C14H24ClN3O4 (±4 kJ/mol)

| isomer | enthalpy above the lowest of these (kJ/mol) |
| --- | --- |
| CO[C@H]1[C@H](C(=O)N[C@@]2(Cl)CCCN2C)CCCC[C@@H]1[N+](=O)[O-] | 0 |
| C[C@]12CCN[C@H](C(=O)N[C@@H]3COO[C@H]3Cl)N[C@@H]1CCCCO2 | 33 |